# Geometry (calculated, gas phase, Å, at the energy minimum)

## CC(=O)C/N=C/C=C/OC(F)(F)F, C7H8F3NO2

Rotational constants (GHz): 2.648, 0.202, 0.200

21
C7H8F3NO2
H 2.043 1.922 3.892
C 1.804 1.206 3.113
C -0.017 -0.514 2.467
C 0.437 0.636 3.357
C -1.132 -0.305 -4.476
F -1.842 -1.432 -4.450
H 0.348 -1.426 2.950
H -1.111 -0.537 2.476
N 0.560 -0.447 1.143
O -0.184 -0.283 -3.513
C -0.256 -0.451 0.164
H -1.720 -0.414 -2.098
F -1.993 0.704 -4.350
H 1.282 -0.324 -1.381
F -0.527 -0.208 -5.639
O -0.291 1.030 4.239
H 2.543 0.407 3.079
H -1.340 -0.510 0.317
C -0.647 -0.365 -2.219
H 1.827 1.686 2.135
C 0.217 -0.375 -1.206

## CC(=O)C/N=C\C=C/OC(F)(F)F, C7H8F3NO2

Rotational constants (GHz): 2.063, 0.275, 0.267

21
C7H8F3NO2
C 0.857 -0.060 0.334
H -0.456 1.545 0.983
H -2.956 0.112 -1.809
F 1.329 1.080 4.673
C 1.433 -0.264 1.520
C -2.540 -0.633 -2.486
H 0.774 0.368 -2.239
H -0.555 1.210 -3.058
H 1.124 -0.741 -0.459
C -0.141 0.984 0.109
H -3.003 -1.601 -2.330
C 1.712 0.208 3.766
N -0.701 1.304 -0.997
H 2.152 -1.047 1.709
O 1.134 0.550 2.593
F 3.042 0.222 3.688
H -2.737 -0.292 -3.503
F 1.355 -1.013 4.160
O -0.474 -1.787 -2.167
C -1.055 -0.730 -2.284
C -0.293 0.587 -2.204

## CC(=O)C/N=C/C=C/Oc1ccccc1, C12H13NO2

Rotational constants (GHz): 2.115, 0.160, 0.154

28
C12H13NO2
C 2.252 -3.822 0.900
H 3.237 -5.631 0.300
N -1.268 2.723 -0.296
C -0.575 0.500 -0.791
H 2.479 -5.462 -2.052
H -3.704 4.185 0.036
C -3.430 3.985 1.070
H -4.096 4.495 1.758
C 2.198 -4.703 -1.336
H -1.507 0.290 -1.295
O -1.706 5.117 2.269
H 1.079 -3.535 -2.768
H -0.949 4.762 -0.451
C 1.459 -2.748 0.505
H 1.141 -2.008 1.226
C 2.625 -4.798 -0.014
C -0.954 3.990 0.326
C 1.060 -2.658 -0.822
H -3.502 2.906 1.202
C -0.376 1.815 -0.219
H 0.580 1.996 0.288
H 0.016 4.010 0.832
C 0.386 -0.425 -0.699
H 1.329 -0.239 -0.196
C -2.016 4.422 1.327
O 0.257 -1.639 -1.286
C 1.417 -3.632 -1.746
H 2.566 -3.896 1.931

## CC(=O)C/N=C\C=C\Oc1ccccc1, C12H13NO2

Rotational constants (GHz): 0.998, 0.358, 0.294

28
C12H13NO2
O -0.046 -1.421 1.687
H 1.640 2.760 1.436
C 0.846 -1.030 3.867
C 0.668 1.333 0.133
C -2.175 -1.270 -1.630
H -0.955 -0.913 -4.772
H -2.103 -2.570 -3.336
H 1.521 -1.802 4.241
H -2.096 0.243 -0.097
H -0.371 1.328 -3.851
C -0.026 2.305 -0.477
C -1.207 0.894 -1.937
H -2.670 -1.991 -0.997
O -0.918 2.176 -1.482
H 0.077 3.345 -0.196
C -1.852 -1.595 -2.944
H 3.025 -0.986 2.194
C 2.162 -0.514 1.725
C -0.874 0.588 -3.246
C 1.558 1.695 1.222
C -1.861 -0.017 -1.119
C -1.206 -0.666 -3.750
H -0.161 -1.226 4.220
C 0.886 -1.042 2.365
H 0.525 0.298 -0.134
N 2.254 0.925 1.975
H 1.212 -0.074 4.237
H 2.149 -0.772 0.665